**Computed electron affinities of radicals (isolated molecules, 298.15 K, machine-learned potential, ±0.02 eV)**

radical: anion | electron affinity (eV)
O=C1[N]C(=O)C(CF)C1[SiH3]: O=C1[N-]C(=O)C(CF)C1[SiH3] | 4.449
O=C1NC(=O)C([SiH3])[C]1CF: O=C1NC(=O)C([SiH3])[C-]1CF | 2.627
O=C1NC(=O)C(CF)[C]1[SiH3]: O=C1NC(=O)C(CF)[C-]1[SiH3] | 2.789
[NH]CC1CCCC(C=O)O1: [NH-]CC1CCCC(C=O)O1 | 1.052
O=C1[CH]C(O)CCN1c1ccccc1: O=C1[CH-]C(O)CCN1c1ccccc1 | 2.219
[O]C1CCN(c2ccccc2)C(=O)C1: O=C1CC([O-])CCN1c1ccccc1 | 2.565